Deprotonation enthalpies, computed (isolated molecules, 298.15 K, ±0.5 kcal/mol)

**Nc1ccc2nc(C=O)[nH]c2c1**

ion formed,atom,deprotonation enthalpy (kcal/mol)
Nc1ccc2nc(C=O)[n-]c2c1,N,337.4
[NH-]c1ccc2nc(C=O)[nH]c2c1,N,350.7

**C#CC1CC(C(=O)OC)CO1**

ion formed,atom,deprotonation enthalpy (kcal/mol)
C#CC1C[C-](C(=O)OC)CO1,C,363.0
[C-]#CC1CC(C(=O)OC)CO1,C,370.9

**COC1Cc2cncnc2CC1NO**

ion formed,atom,deprotonation enthalpy (kcal/mol)
COC1Cc2cncnc2CC1N[O-],O,364.9
COC1Cc2cncnc2CC1[N-]O,N,374.3

**OCCCC(Cl)OC(F)(F)F**

ion formed,atom,deprotonation enthalpy (kcal/mol)
[O-]CCCC(Cl)OC(F)(F)F,O,361.5

**CC(=O)Oc1ccncc1C1CC1**

ion formed,atom,deprotonation enthalpy (kcal/mol)
[CH2-]C(=O)Oc1ccncc1C1CC1,C,357.6

**CCC(OC(C)=O)C(C)C**

ion formed,atom,deprotonation enthalpy (kcal/mol)
[CH2-]C(=O)OC(CC)C(C)C,C,370.1

**O=S(=O)(Nc1nnon1)c1ccccc1**

ion formed,atom,deprotonation enthalpy (kcal/mol)
O=S(=O)([N-]c1nnon1)c1ccccc1,N,316.4

**CC(=O)Oc1ccnc(C#N)c1**

ion formed,atom,deprotonation enthalpy (kcal/mol)
[CH2-]C(=O)Oc1ccnc(C#N)c1,C,345.9